Calculated interaction energies (gas phase, molecules kept rigid in the shapes that they have in contact, zero with the same shapes far apart, ±0.1 kcal/mol):

C#CCC(=O)O and pyrrole, c1cc[nH]c1, C···C:

| distance (Å) | interaction energy (kcal/mol) |
| --- | --- |
| 2.86 | -3.7 |
| 3.06 | -6.9 |
| 3.26 | -7.6 |
| 3.46 | -7.2 |
| 3.66 | -6.4 |
| 3.96 | -5.0 |
| 4.26 | -3.8 |
| 4.76 | -2.4 |
| 5.26 | -1.5 |
| 6.26 | -0.7 |
| 7.26 | -0.4 |
| 9.26 | -0.1 |

C=CCC(F)F and OC=O, F···H:

| distance (Å) | interaction energy (kcal/mol) |
| --- | --- |
| 1.49 | -1.8 |
| 1.69 | -6.0 |
| 1.89 | -6.9 |
| 2.09 | -6.4 |
| 2.29 | -5.6 |
| 2.59 | -4.2 |
| 2.89 | -3.1 |
| 3.39 | -2.0 |
| 3.89 | -1.3 |
| 4.89 | -0.6 |
| 5.89 | -0.3 |
| 7.89 | -0.1 |

C[Si](C)(C)C=O and aniline, Nc1ccccc1, Si···C:

| distance (Å) | interaction energy (kcal/mol) |
| --- | --- |
| 3.58 | -2.7 |
| 3.78 | -4.7 |
| 3.98 | -5.2 |
| 4.18 | -4.9 |
| 4.38 | -4.3 |
| 4.68 | -3.4 |
| 4.98 | -2.6 |
| 5.48 | -1.6 |
| 5.98 | -1.0 |
| 6.98 | -0.4 |
| 7.98 | -0.2 |
| 9.98 | -0.1 |

CSC(C)(O)O and formamide, NC=O, H···O:

| distance (Å) | interaction energy (kcal/mol) |
| --- | --- |
| 1.41 | -4.4 |
| 1.61 | -12.5 |
| 1.81 | -14.3 |
| 2.01 | -13.4 |
| 2.21 | -11.6 |
| 2.51 | -8.8 |
| 2.81 | -6.5 |
| 3.31 | -3.9 |
| 3.81 | -2.4 |
| 4.81 | -1.1 |
| 5.81 | -0.6 |
| 7.81 | -0.2 |

dichloromethane, ClCCl and ethylene, C=C, Cl···C:

| distance (Å) | interaction energy (kcal/mol) |
| --- | --- |
| 3.37 | -1.4 |
| 3.57 | -2.5 |
| 3.77 | -2.8 |
| 3.97 | -2.6 |
| 4.17 | -2.3 |
| 4.47 | -1.8 |
| 4.77 | -1.3 |
| 5.27 | -0.8 |
| 5.77 | -0.5 |
| 6.77 | -0.2 |
| 7.77 | -0.1 |
| 9.77 | 0.0 |

C/C(O)=C/CCl and chloroform, ClC(Cl)Cl, Cl···Cl:

| distance (Å) | interaction energy (kcal/mol) |
| --- | --- |
| 3.68 | -2.3 |
| 3.88 | -4.9 |
| 4.08 | -5.5 |
| 4.28 | -5.1 |
| 4.48 | -4.5 |
| 4.78 | -3.4 |
| 5.08 | -2.5 |
| 5.58 | -1.5 |
| 6.08 | -0.9 |
| 7.08 | -0.3 |
| 8.08 | -0.2 |
| 10.08 | -0.1 |